## Calculated reaction enthalpies from bond strengths (isolated molecules, 298.15 K, bond dissociation enthalpies in kcal/mol, from a machine-learned potential, ±0.6 kcal/mol)

CC(=O)Nc1ccc(F)o1 + O (water) → CO (methanol) + O=CNc1ccc(F)o1: ΔH 21.2 kcal/mol
  broken: C-C in CC(=O)Nc1ccc(F)o1 89.7, O-H in O (water) 118.6
  formed: C-O in CO (methanol) 91.8, C-H in O=CNc1ccc(F)o1 95.3

CP(C)C1OC1c1ccc(N)cc1 + Cl (hydrogen chloride) → CP(C)C1OC1(Cl)c1ccc(N)cc1 + [H][H] (hydrogen): ΔH 13.9 kcal/mol
  broken: C-H in CP(C)C1OC1c1ccc(N)cc1 96.0, Cl-H in Cl (hydrogen chloride) 103.0
  formed: C-Cl in CP(C)C1OC1(Cl)c1ccc(N)cc1 81.0, H-H in [H][H] (hydrogen) 104.1